A distorted molecule: calculated positions (Å) and forces (meV/Å, ±9); atoms in the order of the SMILES, hydrogens last

O=C(COC(F)(F)F)O/N=C/C(F)F

Energy above the relaxed shape: 432 meV

Positions:
O1 1.845 1.209 -1.034
C2 1.073 1.056 -0.203
C3 0.563 2.178 0.719
O4 -0.616 1.898 1.497
C5 -1.786 2.186 0.864
F6 -1.845 1.694 -0.415
F7 -1.867 3.527 0.705
F8 -2.764 1.756 1.544
O9 0.431 -0.130 0.176
N10 0.847 -1.182 -0.643
C11 0.274 -2.226 -0.353
C12 0.633 -3.462 -1.083
F13 -0.529 -3.947 -1.752
F14 1.028 -4.419 -0.216
H15 0.441 3.105 0.155
H16 1.318 2.341 1.471
H17 -0.475 -2.343 0.416
H18 1.369 -3.274 -1.890

Forces:
O1 2748 294 -2837
C2 -3836 -333 3513
C3 -273 8 262
O4 -238 -472 -828
C5 2361 1232 -1874
F6 72 57 1143
F7 -430 -290 120
F8 -1384 -614 915
O9 454 453 -426
N10 1749 2430 -917
C11 -1741 -2725 1094
C12 -784 -539 -1936
F13 1397 562 1102
F14 -95 295 -361
H15 41 -261 -91
H16 352 61 111
H17 -175 180 276
H18 -217 -340 733